# Isomers (calculated, isolated molecules, 298.15 K)

## C10H11FO2 (±0.01 eV)

isomer,ΔH relative to the lowest isomer listed (eV)
C=C[C@H](F)OC/C=C\c1ccco1,0.071
C=C[C@H](F)OC/C=C/c1ccco1,0.000

## C7H12O4S (±0.02 eV)

isomer,ΔH relative to the lowest isomer listed (eV)
COCC(=O)/C=C\CS(C)(=O)=O,2.101
C=C[C@H](OC(=O)CCO)[S@@](C)=O,1.720
CCCC(=O)C(=O)CS(C)(=O)=O,1.129
CC(=O)OC/C=C\CS(C)(=O)=O,1.030
CS(=O)(=O)[C@H]1CC[C@@H](CO)C1=O,0.853
CC(=O)OCOC(=S)CCCO,0.764
CS(=O)(=O)[C@H]1CCC[C@@H]1C(=O)O,0.022
CSCC(=O)C[C@H](O)CC(=O)O,0.000

## C11H16 (±0.009 eV)

isomer,ΔH relative to the lowest isomer listed (eV)
C#CC/C=C\[C@H]1C[C@H]1C(C)C,0.077
C#CC/C=C\[C@H]1C[C@@H]1C(C)C,0.035
C#CC/C=C/[C@H]1C[C@@H]1C(C)C,0.019
C#CC/C=C/[C@H]1C[C@H]1C(C)C,0.000